Proton affinities, calculated (isolated molecules, 298.15 K, ±2 kJ/mol)

CN(C)CC(=O)NCF:

| ion formed | atom | proton affinity (kJ/mol) |
| --- | --- | --- |
| C[NH+](C)CC(=O)NCF | N | 944.4 |

CN(C)CC(=O)NCO:

| ion formed | atom | proton affinity (kJ/mol) |
| --- | --- | --- |
| C[NH+](C)CC(=O)NCO | N | 953.1 |

CN(C)CC(=O)NCS:

| ion formed | atom | proton affinity (kJ/mol) |
| --- | --- | --- |
| C[NH+](C)CC(=O)NCS | N | 952.4 |

CN(C)CNC(=O)CF:

| ion formed | atom | proton affinity (kJ/mol) |
| --- | --- | --- |
| C[NH+](C)CNC(=O)CF | N | 957.8 |